**Bond lengths and angles of CN(C)/C=C/CCO (computed, isolated molecules, atoms numbered as in the SMILES, hydrogens last)**

{"bond": "C1-N2", "length_angstrom": 1.444}
{"bond": "N2-C3", "length_angstrom": 1.450}
{"bond": "N2-C4", "length_angstrom": 1.386}
{"bond": "C4=C5", "length_angstrom": 1.344}
{"bond": "C5-C6", "length_angstrom": 1.499}
{"bond": "C6-C7", "length_angstrom": 1.525}
{"bond": "C7-O8", "length_angstrom": 1.416}

{"angle": "C1-N2-C3", "value_degrees": 113.9}
{"angle": "C1-N2-C4", "value_degrees": 116.4}
{"angle": "C3-N2-C4", "value_degrees": 114.9}
{"angle": "N2-C4-C5", "value_degrees": 127.5}
{"angle": "C4-C5-C6", "value_degrees": 122.2}
{"angle": "C5-C6-C7", "value_degrees": 111.7}
{"angle": "C6-C7-O8", "value_degrees": 111.8}